## Conformers (computed, gas phase, atoms numbered as in the SMILES, hydrogens last, from a machine-learned potential, ±0.1 kcal/mol)

### C(=N/[C@@H]1COCC[C@H]2CCCO[C@@H]21)/[C@H]1CCC[C@@H]2CCCC[C@@H]21

conformer: shape, ΔE (kcal/mol)
1: C1-N2-C3-C4 -134°; N2-C1-C14-C15 114°, 0.00
2: C1-N2-C3-C4 -107°; N2-C1-C14-C15 158°, 3.58
3: C1-N2-C3-C4 -142°; N2-C1-C14-C15 124°, 3.93
4: C1-N2-C3-C4 -140°; N2-C1-C14-C15 98°, 5.34
5: C1-N2-C3-C4 -99°; N2-C1-C14-C15 129°, 5.80

### C(=N/[C@@H]1CS[C@@H]2[C@@H](Cc3ccccc3)CCN[C@H]21)/C1CCCCC1

1: C1-N2-C3-C4 -116°; C6-C7-C8-C9 -177°; C7-C8-C9-C10 74°; N2-C1-C19-C20 59°; S5 on C6 equatorial; C8 on C7 equatorial; C3 on C18 equatorial; C1 on C19 equatorial, 0.00
2: C1-N2-C3-C4 -144°; C6-C7-C8-C9 -172°; C7-C8-C9-C10 70°; N2-C1-C19-C20 -132°, 3.64
3: C1-N2-C3-C4 -86°; C6-C7-C8-C9 -56°; C7-C8-C9-C10 -73°; N2-C1-C19-C20 -120°, 4.19
4: C1-N2-C3-C4 -118°; C6-C7-C8-C9 -68°; C7-C8-C9-C10 -66°; N2-C1-C19-C20 -82°, 5.29
5: C1-N2-C3-C4 -119°; C6-C7-C8-C9 -66°; C7-C8-C9-C10 111°; N2-C1-C19-C20 156°, 8.09